Computed forces (±0.009 eV/Å), one bond to hydrogen stretched or pressed. Atoms in the order of the SMILES, hydrogens last

molecule	bond	relaxed length (Å)	length (Å)	force on H, away from its neighbour (eV/Å)	energy above the relaxed shape (eV)
CSCC(=O)NCN	C3–H13	1.090	0.959	6.390	0.368
C=C(C)[C@H](CC(F)F)N=O	C6–H19	1.089	0.958	6.437	0.370